Enthalpies of homolysis, computed (gas phase, 298.15 K, ±2 kJ/mol)

**CCC1CCCCC1C1CC1**

bond: radicals formed, enthalpy of homolysis (kJ/mol)
- C-C: [CH3] (methyl radical) + [CH2]C1CCCCC1C1CC1, 371
- C-C: [CH2]C (ethyl radical) + [CH]1CCCCC1C1CC1, 363
- C-C: CCC1[CH]CCCC1 + [CH]1CC1, 406
- C-H: [CH2]CC1CCCCC1C1CC1 + [H] (hydrogen atom), 421
- C-H: C[CH]C1CCCCC1C1CC1 + [H] (hydrogen atom), 412
- C-H: CC[C]1CCCCC1C1CC1 + [H] (hydrogen atom), 406
- C-H: CCC1[CH]CCCC1C1CC1 + [H] (hydrogen atom), 413
- C-H: CCC1C[CH]CCC1C1CC1 + [H] (hydrogen atom), 414
- C-H: CCC1CC[CH]CC1C1CC1 + [H] (hydrogen atom), 414
- C-H: CCC1CCC[CH]C1C1CC1 + [H] (hydrogen atom), 414
- C-H: CCC1CCCC[C]1C1CC1 + [H] (hydrogen atom), 402
- C-H: CCC1CCCCC1[C]1CC1 + [H] (hydrogen atom), 443
- C-H: CCC1CCCCC1C1[CH]C1 + [H] (hydrogen atom), 455

**CCC1CCCCC1C=O**

- C-C: [CH3] (methyl radical) + [CH2]C1CCCCC1C=O, 373
- C-C: [CH2]C (ethyl radical) + O=CC1[CH]CCCC1, 366
- C-C: CCC1[CH]CCCC1 + [CH]=O (formyl radical), 344
- C-H: [CH2]CC1CCCCC1C=O + [H] (hydrogen atom), 424
- C-H: C[CH]C1CCCCC1C=O + [H] (hydrogen atom), 411
- C-H: CC[C]1CCCCC1C=O + [H] (hydrogen atom), 407
- C-H: CCC1[CH]CCCC1C=O + [H] (hydrogen atom), 414
- C-H: CCC1C[CH]CCC1C=O + [H] (hydrogen atom), 416
- C-H: CCC1CC[CH]CC1C=O + [H] (hydrogen atom), 415
- C-H: CCC1CCC[CH]C1C=O + [H] (hydrogen atom), 417
- C-H: CCC1CCCC[C]1C=O + [H] (hydrogen atom), 366
- C-H: CCC1CCCCC1[C]=O + [H] (hydrogen atom), 370

**CCC1CCCCC1CN**

- C-C: [CH3] (methyl radical) + [CH2]C1CCCCC1CN, 370
- C-C: [CH2]C (ethyl radical) + NCC1[CH]CCCC1, 360
- C-C: CCC1[CH]CCCC1 + [CH2]N, 333
- C-N: [CH2]C1CCCCC1CC + [NH2] (amino radical), 354
- C-H: [CH2]CC1CCCCC1CN + [H] (hydrogen atom), 421
- C-H: C[CH]C1CCCCC1CN + [H] (hydrogen atom), 408
- C-H: CC[C]1CCCCC1CN + [H] (hydrogen atom), 406
- C-H: CCC1[CH]CCCC1CN + [H] (hydrogen atom), 412
- C-H: CCC1C[CH]CCC1CN + [H] (hydrogen atom), 413
- C-H: CCC1CC[CH]CC1CN + [H] (hydrogen atom), 414
- C-H: CCC1CCC[CH]C1CN + [H] (hydrogen atom), 412
- C-H: CCC1CCCC[C]1CN + [H] (hydrogen atom), 407
- C-H: CCC1CCCCC1[CH]N + [H] (hydrogen atom), 383
- N-H: CCC1CCCCC1C[NH] + [H] (hydrogen atom), 414

**CCC1CCCCC1CO**

- C-C: [CH3] (methyl radical) + [CH2]C1CCCCC1CO, 367
- C-C: [CH2]C (ethyl radical) + OCC1[CH]CCCC1, 361
- C-C: CCC1[CH]CCCC1 + [CH2]O, 353
- C-O: [CH2]C1CCCCC1CC + [OH] (hydroxyl radical), 392
- C-H: [CH2]CC1CCCCC1CO + [H] (hydrogen atom), 424
- C-H: C[CH]C1CCCCC1CO + [H] (hydrogen atom), 409
- C-H: CC[C]1CCCCC1CO + [H] (hydrogen atom), 407
- C-H: CCC1[CH]CCCC1CO + [H] (hydrogen atom), 414
- C-H: CCC1C[CH]CCC1CO + [H] (hydrogen atom), 414
- C-H: CCC1CC[CH]CC1CO + [H] (hydrogen atom), 414
- C-H: CCC1CCC[CH]C1CO + [H] (hydrogen atom), 412
- C-H: CCC1CCCC[C]1CO + [H] (hydrogen atom), 409
- C-H: CCC1CCCCC1[CH]O + [H] (hydrogen atom), 396
- O-H: CCC1CCCCC1C[O] + [H] (hydrogen atom), 437

**CCC1CCCCC1Cc1ccccc1**

- C-C: [CH3] (methyl radical) + [CH2]C1CCCCC1Cc1ccccc1, 369
- C-C: [CH2]C (ethyl radical) + [CH]1CCCCC1Cc1ccccc1, 362
- C-C: CCC1[CH]CCCC1 + [CH2]c1ccccc1 (benzyl radical), 317
- C-C: [CH2]C1CCCCC1CC + [c]1ccccc1 (phenyl radical), 430
- C-H: [CH2]CC1CCCCC1Cc1ccccc1 + [H] (hydrogen atom), 423
- C-H: C[CH]C1CCCCC1Cc1ccccc1 + [H] (hydrogen atom), 409
- C-H: CC[C]1CCCCC1Cc1ccccc1 + [H] (hydrogen atom), 406
- C-H: CCC1[CH]CCCC1Cc1ccccc1 + [H] (hydrogen atom), 412
- C-H: CCC1C[CH]CCC1Cc1ccccc1 + [H] (hydrogen atom), 414
- C-H: CCC1CC[CH]CC1Cc1ccccc1 + [H] (hydrogen atom), 414
- C-H: CCC1CCC[CH]C1Cc1ccccc1 + [H] (hydrogen atom), 417
- C-H: CCC1CCCC[C]1Cc1ccccc1 + [H] (hydrogen atom), 409
- C-H: CCC1CCCCC1[CH]c1ccccc1 + [H] (hydrogen atom), 365
- C-H: CCC1CCCCC1Cc1[c]cccc1 + [H] (hydrogen atom), 471
- C-H: CCC1CCCCC1Cc1c[c]ccc1 + [H] (hydrogen atom), 470
- C-H: CCC1CCCCC1Cc1cc[c]cc1 + [H] (hydrogen atom), 472

**CCC1CCCCC1F**

- C-C: [CH3] (methyl radical) + [CH2]C1CCCCC1F, 373
- C-C: [CH2]C (ethyl radical) + FC1[CH]CCCC1, 371
- C-F: CCC1[CH]CCCC1 + [F] (fluorine atom), 483
- C-H: [CH2]CC1CCCCC1F + [H] (hydrogen atom), 423
- C-H: C[CH]C1CCCCC1F + [H] (hydrogen atom), 415
- C-H: CC[C]1CCCCC1F + [H] (hydrogen atom), 409
- C-H: CCC1[CH]CCCC1F + [H] (hydrogen atom), 414
- C-H: CCC1C[CH]CCC1F + [H] (hydrogen atom), 415
- C-H: CCC1CC[CH]CC1F + [H] (hydrogen atom), 415
- C-H: CCC1CCC[CH]C1F + [H] (hydrogen atom), 419
- C-H: CCC1CCCC[C]1F + [H] (hydrogen atom), 412

**CCC1CCCCC1N**

- C-C: [CH3] (methyl radical) + [CH2]C1CCCCC1N, 368
- C-C: [CH2]C (ethyl radical) + NC1[CH]CCCC1, 365
- C-N: CCC1[CH]CCCC1 + [NH2] (amino radical), 358
- C-H: [CH2]CC1CCCCC1N + [H] (hydrogen atom), 421
- C-H: C[CH]C1CCCCC1N + [H] (hydrogen atom), 410
- C-H: CC[C]1CCCCC1N + [H] (hydrogen atom), 406
- C-H: CCC1[CH]CCCC1N + [H] (hydrogen atom), 413
- C-H: CCC1C[CH]CCC1N + [H] (hydrogen atom), 414
- C-H: CCC1CC[CH]CC1N + [H] (hydrogen atom), 414
- C-H: CCC1CCC[CH]C1N + [H] (hydrogen atom), 415
- C-H: CCC1CCCC[C]1N + [H] (hydrogen atom), 381
- N-H: CCC1CCCCC1[NH] + [H] (hydrogen atom), 419

**CCC1CCCCC1N(C)C**

- C-C: [CH3] (methyl radical) + [CH2]C1CCCCC1N(C)C, 371
- C-C: [CH2]C (ethyl radical) + CN(C)C1[CH]CCCC1, 364
- C-N: CCC1[CH]CCCC1 + C[N]C, 322
- C-N: CCC1CCCCC1[N]C + [CH3] (methyl radical), 316
- C-H: [CH2]CC1CCCCC1N(C)C + [H] (hydrogen atom), 420
- C-H: C[CH]C1CCCCC1N(C)C + [H] (hydrogen atom), 411
- C-H: CC[C]1CCCCC1N(C)C + [H] (hydrogen atom), 404
- C-H: CCC1[CH]CCCC1N(C)C + [H] (hydrogen atom), 413
- C-H: CCC1C[CH]CCC1N(C)C + [H] (hydrogen atom), 414
- C-H: CCC1CC[CH]CC1N(C)C + [H] (hydrogen atom), 413
- C-H: CCC1CCC[CH]C1N(C)C + [H] (hydrogen atom), 413
- C-H: CCC1CCCC[C]1N(C)C + [H] (hydrogen atom), 389
- C-H: [CH2]N(C)C1CCCCC1CC + [H] (hydrogen atom), 379